**Proton affinities of NCCC=NCS (calculated, gas phase, 298.15 K, ±1.8 kJ/mol)**

ion formed	atom	proton affinity (kJ/mol)
NCCC=[NH+]CS	N	968
[NH3+]CCC=NCS	N	964
NCCC=NC[SH2+]	S	807